Conformers (computed, isolated molecules, atoms numbered as in the SMILES, hydrogens last, machine-learned potential, ±0.004 eV)

N#C[C@@](CCO)(Cc1conn1)n1nnc2cc(C(F)F)cnc21:

conformer  shape                                                                                                                       energy above the lowest (eV)
1          C2-C3-C4-C5 -174°; C3-C4-C5-O6 -61°; C4-C5-O6-H29 -50°; C2-C3-C7-C8 -64°; C3-C7-C8-C9 93°; hydrogen bond O6-H···N12 2.19 Å  0.000
2          C2-C3-C4-C5 57°; C3-C4-C5-O6 75°; C4-C5-O6-H29 -178°; C2-C3-C7-C8 177°; C3-C7-C8-C9 87°                                     0.026
3          C2-C3-C4-C5 -179°; C3-C4-C5-O6 69°; C4-C5-O6-H29 68°; C2-C3-C7-C8 -63°; C3-C7-C8-C9 88°                                     0.101
4          C2-C3-C4-C5 -60°; C3-C4-C5-O6 -178°; C4-C5-O6-H29 -176°; C2-C3-C7-C8 -61°; C3-C7-C8-C9 81°                                  0.122
5          C2-C3-C4-C5 -61°; C3-C4-C5-O6 175°; C4-C5-O6-H29 179°; C2-C3-C7-C8 174°; C3-C7-C8-C9 91°                                    0.135

C[C@@]1(/C(N)=C/c2nnc[nH]2)CCN[C@@H]1N(O)C(=O)O:

conformer  shape                                                                                                                                                                                                                                   energy above the lowest (eV)
1          C1-C2-C3-N4 -12°; C2-C3-N4-H23 -174°; C3-C5-C6-N7 24°; N13-C14-N15-O16 168°; C14-N15-O16-H34 144°; hydrogen bond N4-H···N7 1.98 Å; hydrogen bond O16-H···O18 1.95 Å; hydrogen bond O19-H···N13 1.74 Å                                   0.000
2          C1-C2-C3-N4 -66°; C2-C3-N4-H23 -177°; C3-C5-C6-N7 4°; N13-C14-N15-O16 -33°; C14-N15-O16-H34 44°; hydrogen bond N4-H···N7 1.98 Å; hydrogen bond N4-H···O18 2.17 Å; hydrogen bond O16-H···N13 2.06 Å                                      0.002
3          C1-C2-C3-N4 119°; C2-C3-N4-H23 32°; C3-C5-C6-N7 -26°; N13-C14-N15-O16 168°; C14-N15-O16-H34 161°; hydrogen bond N4-H···N7 1.98 Å; hydrogen bond N10-H···O18 2.25 Å; hydrogen bond O16-H···O18 1.91 Å; hydrogen bond O19-H···N13 1.77 Å  0.030
4          C1-C2-C3-N4 171°; C2-C3-N4-H23 174°; C3-C5-C6-N7 -3°; N13-C14-N15-O16 -47°; C14-N15-O16-H34 54°; hydrogen bond N4-H···N7 1.94 Å; hydrogen bond N4-H···O16 1.99 Å; hydrogen bond O16-H···N13 2.13 Å                                      0.080
5          C1-C2-C3-N4 -67°; C2-C3-N4-H23 33°; C3-C5-C6-N7 0°; N13-C14-N15-O16 139°; C14-N15-O16-H34 73°; hydrogen bond N4-H···N7 1.94 Å                                                                                                           0.089

C[C@@]1(/C(N)=C/c2nnc[nH]2)CCN[C@H]1N(O)C(=O)O:

conformer  shape                                                                                                                                                                                                   energy above the lowest (eV)
1          C1-C2-C3-N4 108°; C2-C3-N4-H23 -171°; C3-C5-C6-N7 3°; N13-C14-N15-O16 -164°; C14-N15-O16-H34 -150°; hydrogen bond N4-H···N7 1.94 Å; hydrogen bond O16-H···O18 1.90 Å; hydrogen bond O19-H···N13 1.76 Å  0.000
2          C1-C2-C3-N4 -68°; C2-C3-N4-H23 3°; C3-C5-C6-N7 167°; N13-C14-N15-O16 46°; C14-N15-O16-H34 -50°; hydrogen bond N4-H···O18 2.09 Å; hydrogen bond O16-H···N13 2.13 Å                                       0.121
3          C1-C2-C3-N4 59°; C2-C3-N4-H23 19°; C3-C5-C6-N7 2°; N13-C14-N15-O16 164°; C14-N15-O16-H34 143°; hydrogen bond N4-H···N7 1.94 Å; hydrogen bond O16-H···O18 1.85 Å; hydrogen bond O19-H···N13 1.74 Å       0.156
4          C1-C2-C3-N4 171°; C2-C3-N4-H23 16°; C3-C5-C6-N7 -1°; N13-C14-N15-O16 43°; C14-N15-O16-H34 -150°; hydrogen bond N4-H···N7 1.94 Å; hydrogen bond N13-H···O16 2.20 Å; hydrogen bond O16-H···O18 1.90 Å     0.168
5          C1-C2-C3-N4 180°; C2-C3-N4-H23 147°; C3-C5-C6-N7 160°; N13-C14-N15-O16 57°; C14-N15-O16-H34 157°; hydrogen bond N4-H···N13 2.01 Å; hydrogen bond O16-H···O18 1.94 Å                                     0.186

C[C@@]1(/C(N)=C\c2nnc[nH]2)CCN[C@@H]1N(O)C(=O)O:

conformer  shape                                                                                                                                                                                                energy above the lowest (eV)
1          C1-C2-C3-N4 117°; C2-C3-N4-H23 47°; C3-C5-C6-N7 -59°; N13-C14-N15-O16 97°; C14-N15-O16-H34 79°; hydrogen bond O16-H···N7 1.82 Å; hydrogen bond O19-H···O16 1.91 Å                                    0.000
2          C1-C2-C3-N4 143°; C2-C3-N4-H23 171°; C3-C5-C6-N7 112°; N13-C14-N15-O16 -38°; C14-N15-O16-H34 43°; hydrogen bond N10-H···O18 1.88 Å; hydrogen bond O16-H···N13 2.03 Å                                 0.099
3          C1-C2-C3-N4 127°; C2-C3-N4-H23 47°; C3-C5-C6-N7 -57°; N13-C14-N15-O16 110°; C14-N15-O16-H34 74°; hydrogen bond N4-H···O18 2.24 Å; hydrogen bond N13-H···O18 2.30 Å; hydrogen bond O16-H···N7 1.79 Å  0.161
4          C1-C2-C3-N4 99°; C2-C3-N4-H23 -155°; C3-C5-C6-N7 35°; N13-C14-N15-O16 -83°; C14-N15-O16-H34 -141°; hydrogen bond O16-H···O18 1.99 Å                                                                  0.261
5          C1-C2-C3-N4 -68°; C2-C3-N4-H23 -43°; C3-C5-C6-N7 102°; N13-C14-N15-O16 -32°; C14-N15-O16-H34 43°; hydrogen bond N4-H···O18 2.05 Å; hydrogen bond O16-H···N13 2.04 Å                                  0.286

N=C(CCl)OCOC(F)(F)F:

conformer  shape                                                                                     energy above the lowest (eV)
1          N1-C2-C3-Cl4 3°; N1-C2-O5-C6 5°; C2-O5-C6-O7 80°; O5-C6-O7-C8 80°; C6-O7-C8-F9 56°        0.000
2          N1-C2-C3-Cl4 -1°; N1-C2-O5-C6 -1°; C2-O5-C6-O7 -178°; O5-C6-O7-C8 91°; C6-O7-C8-F9 -177°  0.025
3          N1-C2-C3-Cl4 1°; N1-C2-O5-C6 6°; C2-O5-C6-O7 82°; O5-C6-O7-C8 -164°; C6-O7-C8-F9 -57°     0.059
4          N1-C2-C3-Cl4 0°; N1-C2-O5-C6 0°; C2-O5-C6-O7 180°; O5-C6-O7-C8 180°; C6-O7-C8-F9 -60°     0.104
5          N1-C2-C3-Cl4 114°; N1-C2-O5-C6 -14°; C2-O5-C6-O7 73°; O5-C6-O7-C8 81°; C6-O7-C8-F9 58°    0.160

C[Si](C)(C)c1cc(CO)no1:

conformer  shape                                                                                  energy above the lowest (eV)
1          C1-Si2-C5-C6 -118°; C6-C7-C8-O9 57°; C7-C8-O9-H24 62°                                  0.000
2          C1-Si2-C5-C6 -6°; C6-C7-C8-O9 180°; C7-C8-O9-H24 -2°; hydrogen bond O9-H···N10 2.11 Å  0.006
3          C1-Si2-C5-C6 0°; C6-C7-C8-O9 -43°; C7-C8-O9-H24 178°                                   0.050
4          C1-Si2-C5-C6 0°; C6-C7-C8-O9 -1°; C7-C8-O9-H24 179°                                    0.064